**Computed reaction thermochemistry (gas phase, 298.15 K, ±0.5 kcal/mol)**

reaction	type	heat of reaction (kcal/mol)	Gibbs energy of reaction (kcal/mol)
CC(C)(C)CC=NO + chlorine, ClCl -> CC(C)(CCl)CC=NO + hydrogen chloride, Cl	chlorination of a saturated carbon	-28.9	-27.8
CC(C)=NO + hydrogen, [H][H] -> CC(C)NO	hydrogenation of the C=N bond	-11.6	-2.5